# Isomers (computed, isolated molecules, 298.15 K)

## C5H9NO3 (±0.4 kcal/mol)

isomer	ΔH relative to the lowest isomer listed (kcal/mol)
O=C(O)C/N=C/CCO	0.0
COC(=O)C/N=C/CO	11.8
COC/C=N/CC(=O)O	13.8
CC(=O)OC/C=N/CO	7.9
COC/N=C/CC(=O)O	8.1

## C9H14F3NO2 (±0.2 kcal/mol)

isomer	ΔH relative to the lowest isomer listed (kcal/mol)
CC(=O)N[C@H]1CC[C@H](OC(F)(F)F)CC1	0.2
CC(=O)N[C@H]1CC[C@@H](OC(F)(F)F)CC1	0.0

## C3H5Br (±0.14 kcal/mol)

isomer	ΔH relative to the lowest isomer listed (kcal/mol)
C/C=C\Br	0.0
C/C=C/Br	0.5

## C10H16O3 (±0.6 kcal/mol)

isomer	ΔH relative to the lowest isomer listed (kcal/mol)
CC(=O)COC(=O)/C=C/C(C)(C)C	4.8
CC(=O)/C(O)=C/C(=O)CC(C)(C)C	0.0
CC(C)(C)/C(O)=C/C(=O)C[C@@H]1CO1	26.6

## C9H16ClNO2 (±0.2 kcal/mol)

isomer	ΔH relative to the lowest isomer listed (kcal/mol)
COC(=O)[C@@H]1CC[C@@H](CN)C[C@H]1Cl	0.0
COC(=O)[C@@H]1CC[C@@H](CN)C[C@@H]1Cl	1.0
COC(=O)[C@@H]1CC[C@H](CN)C[C@@H]1Cl	2.0
COC(=O)[C@@H]1CC[C@H](CN)C[C@H]1Cl	0.8

## C9H16Cl2N4O3 (±0.3 kcal/mol)

isomer	ΔH relative to the lowest isomer listed (kcal/mol)
CO[C@@H](N)N(C(=O)CCl)[C@@H]1C[C@H](/C=N\O)N[C@@H]1Cl	1.3
CO[C@@H](N)N(C(=O)CCl)[C@@H]1C[C@@H](/C=N/O)N[C@H]1Cl	2.0
CO[C@@H](N)N(C(=O)CCl)[C@@H]1C[C@@H](/C=N\O)N[C@@H]1Cl	2.2
CO[C@@H](N)N(C(=O)CCl)[C@@H]1C[C@H](/C=N/O)N[C@H]1Cl	0.0

## C9H12O3 (±0.2 kcal/mol)

isomer	ΔH relative to the lowest isomer listed (kcal/mol)
C#CCCC(=O)/C=C(\O)COC	0.0
C#CCCC(=O)/C=C(/O)COC	5.8

## C14H17ClN2O2S (±0.3 kcal/mol)

isomer	ΔH relative to the lowest isomer listed (kcal/mol)
C#C[C@@H]1[C@@H](C)[C@@H](Sc2nnco2)CC[C@H](C(C)=O)[C@@H]1Cl	3.3
C#C[C@@H]1[C@H](C)[C@@H](Sc2nnco2)CC[C@@H](C(C)=O)[C@@H]1Cl	0.0
C#C[C@@H]1[C@@H](C)[C@@H](Sc2nnco2)CC[C@@H](C(C)=O)[C@H]1Cl	5.4
C#C[C@@H]1[C@@H](C)[C@H](Sc2nnco2)CC[C@H](C(C)=O)[C@@H]1Cl	3.7